# Enthalpies of isomers, computed (isolated molecules, 298.15 K)

## C7H15N3OS (±0.5 kcal/mol)

| isomer | relative enthalpy (kcal/mol) |
| --- | --- |
| CC(=O)NNC(=S)NC(C)(C)C | 0.0 |
| CC(=O)N[C@@H]1CC[C@@H](NN)CS1 | 10.2 |
| CNCC(=O)N(C)[C@@H]1CNCS1 | 12.4 |
| CSN1CCN(NC(C)=O)CC1 | 28.7 |
| NN[C@@H]1NCS[C@@H]2COCC[C@@H]12 | 31.1 |
| NC[C@@H]1CCN[C@@H]2[C@H]1ON[C@H]2S | 47.7 |
| CS[C@@H]1CCCNN(/C=N/O)C1 | 65.1 |

## C7H9N9O2 (±0.8 kcal/mol)

| isomer | relative enthalpy (kcal/mol) |
| --- | --- |
| CC(=O)Nc1nnc(NC(=O)Nc2nnc[nH]2)[nH]1 | 0.0 |
| COc1nncn1C(=O)Nc1ncnnc1NN | 71.4 |
| CN(C)c1cnnc(NC(=O)Nc2nnon2)n1 | 82.3 |

## C8H13F (±0.19 kcal/mol)

| isomer | relative enthalpy (kcal/mol) |
| --- | --- |
| C=C[C@@H]1CCC[C@@H](F)C1 | 0.0 |
| C=C[C@@H]1CCC[C@H](F)C1 | 0.0 |